**Computed bonds broken and formed (gas phase, 298.15 K, bond dissociation enthalpies in kJ/mol, machine-learned potential, ±2 kJ/mol)**

CC(O)(O)[Si](C)(C)C + ammonia (N) -> C[Si](C)(C)C(O)(O)CN + hydrogen ([H][H]); broken C-H in CC(O)(O)[Si](C)(C)C 422.6, N-H in ammonia (N) 448.6; formed C-N in C[Si](C)(C)C(O)(O)CN 369.8, H-H in hydrogen ([H][H]) 435.4; ΔH 871.2 - 805.2 = 66.0 kJ/mol

CC(O)(O)c1cccs1 + chloromethane (CCl) -> Cc1ccc(C(C)(O)O)s1 + hydrogen chloride (Cl); broken C-H in CC(O)(O)c1cccs1 491.3, C-Cl in chloromethane (CCl) 349.7; formed C-C in Cc1ccc(C(C)(O)O)s1 451.5, H-Cl in hydrogen chloride (Cl) 431.1; ΔH 841.0 - 882.6 = -41.6 kJ/mol

CCC(O)O + chlorine (ClCl) -> OC(O)Cl + chloroethane (CCCl); broken C-C in CCC(O)O 380.2, Cl-Cl in chlorine (ClCl) 242.0; formed C-Cl in OC(O)Cl 362.4, C-Cl in chloroethane (CCCl) 354.2; ΔH 622.2 - 716.6 = -94.4 kJ/mol

CN(C)C(C)(O)O + hydrogen chloride (Cl) -> CN(C)C(O)(O)CCl + hydrogen ([H][H]); broken C-H in CN(C)C(C)(O)O 430.3, Cl-H in hydrogen chloride (Cl) 431.1; formed C-Cl in CN(C)C(O)(O)CCl 354.7, H-H in hydrogen ([H][H]) 435.4; ΔH 861.4 - 790.1 = 71.3 kJ/mol

CN(C)C(O)(O)CO + chlorine (ClCl) -> hydrogen chloride (Cl) + CN(C)C(O)(O)C(O)Cl; broken H-C in CN(C)C(O)(O)CO 402.7, Cl-Cl in chlorine (ClCl) 242.0; formed H-Cl in hydrogen chloride (Cl) 431.1, C-Cl in CN(C)C(O)(O)C(O)Cl 345.9; ΔH 644.7 - 777.0 = -132.3 kJ/mol